## Bonds broken and formed (computed, isolated molecules, 298.15 K, bond dissociation enthalpies in kJ/mol, from a machine-learned potential, ±1.9 kJ/mol)

CSCCCC(C)=O + hydrogen ([H][H]) → methane (C) + CC(=O)CCCS; broken C-S in CSCCCC(C)=O 310, H-H in hydrogen ([H][H]) 435; formed C-H in methane (C) 438, S-H in CC(=O)CCCS 363; ΔH 745 - 801 = -56 kJ/mol